Isomers of C8H11FO4 (computed, gas phase, 298.15 K, ±0.6 kcal/mol)

isomer: ΔH relative to the lowest isomer listed (kcal/mol)
C=C[C@H](OC(C)=O)OC(=O)CCF: 12.4
C=C[C@H](CF)OC(=O)CCC(=O)O: 6.1
CC(=O)CCC(=O)OC(=O)CCF: 0.0